Heats of reaction, computed (gas phase, 298.15 K, ±3 kJ/mol)

reaction: type | reaction enthalpy (kJ/mol)
- CC(=O)c1ccc(C(F)(F)F)[nH]1 + CN (methylamine) -> CN=C(C)c1ccc(C(F)(F)F)[nH]1 + O (water): imine formation with methylamine | -7
- CC(=O)c1ccc(C(F)(F)F)[nH]1 + C (methane) -> CC (ethane) + O=Cc1ccc(C(F)(F)F)[nH]1: exchange of groups with methane | 43
- CC(=O)c1ccc(C(N)=O)[nH]1 + CN (methylamine) -> CN=C(C)c1ccc(C(N)=O)[nH]1 + O (water): imine formation with methylamine | -4
- CC(=O)c1ccc(C(N)=O)[nH]1 + O[N+](=O)[O-] (nitric acid) -> CC(=O)c1[nH]c(C(N)=O)cc1[N+](=O)[O-] + O (water): nitration of the aromatic ring with nitric acid | -104
- CC(=O)c1ccc(CN)[nH]1 + O[N+](=O)[O-] (nitric acid) -> CC(=O)c1cc([N+](=O)[O-])c(CN)[nH]1 + O (water): nitration of the aromatic ring with nitric acid | -133
- CC(=O)c1ccc(CN)[nH]1 + CN (methylamine) -> CN=C(C)c1ccc(CN)[nH]1 + O (water): imine formation with methylamine | 1
- CC(=O)c1ccc(CO)[nH]1 + C (methane) -> CC(=O)c1ccc(C)[nH]1 + CO (methanol): exchange of groups with methane | 19
- CC(=O)c1ccc(CO)[nH]1 + C#N (hydrogen cyanide) -> CC(O)(C#N)c1ccc(CO)[nH]1: addition of hydrogen cyanide to the carbonyl group | -14
- CC(=O)c1ccc(F)[nH]1 + CN (methylamine) -> CN=C(C)c1ccc(F)[nH]1 + O (water): imine formation with methylamine | -2
- CC(=O)c1ccc(F)[nH]1 + NO (hydroxylamine) -> CC(=NO)c1ccc(F)[nH]1 + O (water): oxime formation | -39
- CC(=O)c1ccc(N(C)C)[nH]1 + CO (methanol) -> COC(C)(O)c1ccc(N(C)C)[nH]1: addition of methanol to the carbonyl group | -6
- CC(=O)c1ccc(N(C)C)[nH]1 + ClCl (chlorine) -> CC(=O)c1ccc(N(C)CCl)[nH]1 + Cl (hydrogen chloride): chlorination of a saturated carbon | -134
- CC(=O)c1ccc(S)[nH]1 + CO (methanol) -> COC(C)(O)c1ccc(S)[nH]1: addition of methanol to the carbonyl group | -16
- CC(=O)c1ccc(S)[nH]1 + O[N+](=O)[O-] (nitric acid) -> CC(=O)c1cc([N+](=O)[O-])c(S)[nH]1 + O (water): nitration of the aromatic ring with nitric acid | -126
- CC(=O)c1ccc([N+](=O)[O-])[nH]1 + CO (methanol) -> COC(C)(O)c1ccc([N+](=O)[O-])[nH]1: addition of methanol to the carbonyl group | -25
- CC(=O)c1ccc([N+](=O)[O-])[nH]1 + C#N (hydrogen cyanide) -> CC(O)(C#N)c1ccc([N+](=O)[O-])[nH]1: addition of hydrogen cyanide to the carbonyl group | -18